Computed proton affinities (isolated molecules, 298.15 K, ±1.9 kJ/mol):

NCC1CC(N)CO1:

ion formed: atom; proton affinity (kJ/mol)
- NC1COC(C[NH3+])C1: N; 995
- NCC1CC([NH3+])CO1: N; 988

NCC1CC(O)CO1:

- [NH3+]CC1CC(O)CO1: N; 956

NCC1CC(S)CO1:

- [NH3+]CC1CC(S)CO1: N; 951
- NCC1CC([SH2+])CO1: S; 815